## Calculated enthalpies of homolysis of NN1CC(CO)CC1=O (gas phase, 298.15 K, ±2 kJ/mol)

{"bond": "N-N", "radicals_formed": "amino radical ([NH2]) + O=C1CC(CO)C[N]1", "enthalpy_of_homolysis_kj_per_mol": 317.0}
{"bond": "C-C", "radicals_formed": "NN1C[CH]CC1=O + [CH2]O", "enthalpy_of_homolysis_kj_per_mol": 357.3}
{"bond": "C-O", "radicals_formed": "[CH2]C1CC(=O)N(N)C1 + hydroxyl radical ([OH])", "enthalpy_of_homolysis_kj_per_mol": 395.5}
{"bond": "N-H", "radicals_formed": "[NH]N1CC(CO)CC1=O + hydrogen atom ([H])", "enthalpy_of_homolysis_kj_per_mol": 343.8}
{"bond": "C-H", "radicals_formed": "NN1[CH]C(CO)CC1=O + hydrogen atom ([H])", "enthalpy_of_homolysis_kj_per_mol": 391.6}
{"bond": "C-H", "radicals_formed": "NN1C[C](CO)CC1=O + hydrogen atom ([H])", "enthalpy_of_homolysis_kj_per_mol": 409.9}
{"bond": "C-H", "radicals_formed": "NN1CC([CH]O)CC1=O + hydrogen atom ([H])", "enthalpy_of_homolysis_kj_per_mol": 398.2}
{"bond": "O-H", "radicals_formed": "NN1CC(C[O])CC1=O + hydrogen atom ([H])", "enthalpy_of_homolysis_kj_per_mol": 439.6}
{"bond": "C-H", "radicals_formed": "NN1CC(CO)[CH]C1=O + hydrogen atom ([H])", "enthalpy_of_homolysis_kj_per_mol": 401.2}